## Conformers (calculated, gas phase, atoms numbered as in the SMILES, hydrogens last, machine-learned potential, ±0.4 kJ/mol)

### C=CCC[C@@H](C=C)CCl

conformer: shape | ΔE (kJ/mol)
1: C1-C2-C3-C4 -121°; C2-C3-C4-C5 64°; C3-C4-C5-C6 65°; C4-C5-C6-C7 -122°; C4-C5-C8-Cl9 64° | 0.0
2: C1-C2-C3-C4 0°; C2-C3-C4-C5 179°; C3-C4-C5-C6 65°; C4-C5-C6-C7 -124°; C4-C5-C8-Cl9 63° | 3.1
3: C1-C2-C3-C4 -118°; C2-C3-C4-C5 -173°; C3-C4-C5-C6 180°; C4-C5-C6-C7 -117°; C4-C5-C8-Cl9 -58° | 3.9
4: C1-C2-C3-C4 117°; C2-C3-C4-C5 177°; C3-C4-C5-C6 66°; C4-C5-C6-C7 -119°; C4-C5-C8-Cl9 -62° | 3.9
5: C1-C2-C3-C4 123°; C2-C3-C4-C5 -59°; C3-C4-C5-C6 176°; C4-C5-C6-C7 125°; C4-C5-C8-Cl9 -53° | 4.8

### C=CCC[C@@H](C=C)CF

1: C1-C2-C3-C4 -121°; C2-C3-C4-C5 64°; C3-C4-C5-C6 65°; C4-C5-C6-C7 -123°; C4-C5-C8-F9 59° | 0.0
2: C1-C2-C3-C4 0°; C2-C3-C4-C5 179°; C3-C4-C5-C6 66°; C4-C5-C6-C7 -123°; C4-C5-C8-F9 59° | 2.9
3: C1-C2-C3-C4 118°; C2-C3-C4-C5 176°; C3-C4-C5-C6 64°; C4-C5-C6-C7 -120°; C4-C5-C8-F9 175° | 4.5
4: C1-C2-C3-C4 120°; C2-C3-C4-C5 -178°; C3-C4-C5-C6 72°; C4-C5-C6-C7 13°; C4-C5-C8-F9 63° | 5.0
5: C1-C2-C3-C4 -118°; C2-C3-C4-C5 179°; C3-C4-C5-C6 -64°; C4-C5-C6-C7 -116°; C4-C5-C8-F9 52° | 7.1